Geometry (calculated, isolated molecules, Å, at the energy minimum)

37
C13H17F3N2OS
O -1.2708 0.3107 1.5509
C 3.6091 1.2335 -1.7190
H -1.4588 -1.9086 -0.0253
H 1.2243 -2.8144 0.2704
H -0.4663 -2.2431 2.0171
C 0.2205 1.6907 -0.5676
C -2.1351 0.8272 -1.1955
F -2.7929 -1.3271 1.7144
H -1.3958 2.8476 -1.2880
C 2.0234 -0.0077 -0.2382
H 4.3449 2.0079 -1.8786
H -1.6465 2.2743 0.3419
C -2.1758 -1.3937 -2.2339
C 3.0264 1.0663 -0.5340
C 1.5026 -2.2848 1.1803
C -2.2251 -0.2486 2.2867
H 0.5783 1.4708 -1.5761
H 0.7304 2.6138 -0.2920
C -1.3377 -0.4540 -1.4771
N -2.8539 -2.1293 -2.8128
H -2.5825 1.1266 -2.1438
H 3.2916 1.7086 0.2996
F -3.1855 0.6491 2.4799
C -1.2776 1.9817 -0.6358
H 1.8683 -3.0122 1.9032
C 0.7457 0.5852 0.3877
H 1.0297 1.0517 1.3330
C -0.2625 -0.5039 0.7874
H -0.4997 -0.2057 -2.1314
N -0.8183 -1.1874 -0.3207
H -2.9572 0.5855 -0.5232
F -1.8056 -0.6455 3.4948
C 0.3192 -1.5307 1.7563
H 3.3685 0.5922 -2.5569
S 2.8860 -1.1845 0.8428
H 1.7616 -0.5262 -1.1646
H 0.6171 -1.0157 2.6678

Structure: C=C[C@H]1SCC[C@]2(OC(F)(F)F)N[C@@H](C#N)CCC[C@H]12